## Conformers of C=C(C(C)C)[C@H](/C=N/O)c1nc(S(C)(=O)=O)n[nH]1, computed (isolated molecules, atoms numbered as in the SMILES, hydrogens last, from a machine-learned potential, ±0.1 kcal/mol)

| conformer | shape | ΔE (kcal/mol) |
| --- | --- | --- |
| 1 | C1-C2-C3-C4 -107°; C1-C2-C6-C7 32°; C2-C6-C7-N8 -108°; C7-N8-O9-H30 178°; C2-C6-C10-N11 -75°; hydrogen bond N18-H···N8 2.15 Å | 0.00 |
| 2 | C1-C2-C3-C4 -107°; C1-C2-C6-C7 32°; C2-C6-C7-N8 -108°; C7-N8-O9-H30 178°; C2-C6-C10-N11 -78°; hydrogen bond N18-H···N8 2.18 Å | 0.24 |
| 3 | C1-C2-C3-C4 -83°; C1-C2-C6-C7 -108°; C2-C6-C7-N8 -105°; C7-N8-O9-H30 177°; C2-C6-C10-N11 -76°; hydrogen bond N18-H···N8 2.15 Å | 0.73 |
| 4 | C1-C2-C3-C4 -63°; C1-C2-C6-C7 -107°; C2-C6-C7-N8 -115°; C7-N8-O9-H30 180°; C2-C6-C10-N11 -60°; hydrogen bond N18-H···N8 2.10 Å | 0.79 |
| 5 | C1-C2-C3-C4 -69°; C1-C2-C6-C7 -106°; C2-C6-C7-N8 -112°; C7-N8-O9-H30 179°; C2-C6-C10-N11 -64°; hydrogen bond N18-H···N8 2.09 Å | 0.80 |